Vibrations of OCc1ccc(C2CC2)o1, C8H10O2, computed (gas phase, harmonic):

Frequencies (harmonic, cm-1): 39, 65, 116, 143, 180, 268, 324, 359, 427, 466, 600, 648, 684, 755, 794, 804, 838, 855, 899, 929, 951, 990, 997, 1034, 1053, 1058, 1082, 1095, 1130, 1189, 1201, 1213, 1228, 1248, 1272, 1368, 1382, 1418, 1427, 1473, 1502, 1515, 1621, 1663, 3029, 3129, 3151, 3157, 3167, 3239, 3252, 3256, 3269, 3838
Zero-point energy: 435 kJ/mol
Entropy at 298.15 K (vibrations below 60 cm^-1 counted as 60): 403.9 J/(mol K)
Rotational constants (GHz): 3.442, 0.732, 0.650